Relaxed molecules: calculated positions (Å); atoms in the order of the SMILES, hydrogens last

atom,x (Å),y (Å),z (Å)
C1,-1.64,-1.32,1.70
C2,-0.17,-0.97,1.46
C3,0.05,0.24,0.55
C4,1.54,0.57,0.48
O5,2.29,-0.41,-0.22
C6,-0.58,0.01,-0.82
C7,-0.30,1.09,-1.86
O8,1.00,0.88,-2.39
H9,-2.12,-1.66,0.79
H10,-2.19,-0.46,2.07
H11,-1.73,-2.12,2.44
H12,0.36,-1.82,1.04
H13,0.30,-0.76,2.43
H14,-0.44,1.11,1.01
H15,1.68,1.55,0.02
H16,1.94,0.61,1.49
H17,2.14,-0.23,-1.15
H18,-1.66,-0.06,-0.71
H19,-0.24,-0.94,-1.23
H20,-0.37,2.08,-1.40
H21,-1.04,1.03,-2.66
H22,1.20,1.58,-3.02

Bonds of each atom but hydrogen, with their lengths:
C1: C2 1.53, H9 1.08, H10 1.09, H11 1.09
C2: C1 1.53, C3 1.53, H12 1.09, H13 1.10
C3: C2 1.53, C4 1.53, C6 1.53, H14 1.10
C4: C3 1.53, O5 1.42, H15 1.09, H16 1.09
O5: C4 1.42, H17 0.96
C6: C3 1.53, C7 1.53, H18 1.09, H19 1.09
C7: C6 1.53, O8 1.42, H20 1.09, H21 1.09
O8: C7 1.42, H22 0.96

SMILES: CC[C@@H](CO)CCO


atom,x (Å),y (Å),z (Å)
C1,0.25,-1.28,-3.42
C2,-0.36,-1.23,-2.39
C3,-1.10,-1.17,-1.13
C4,-0.25,-0.91,0.11
C5,0.40,0.48,0.21
N6,1.53,0.57,-0.70
C7,-0.62,1.52,-0.07
N8,-1.41,2.33,-0.34
C9,0.96,0.70,1.63
C10,-0.07,0.70,2.67
C11,-0.94,0.70,3.50
H12,0.79,-1.34,-4.34
H13,-1.88,-0.40,-1.20
H14,-1.62,-2.12,-0.99
H15,0.56,-1.63,0.17
H16,-0.88,-1.03,0.99
H17,1.89,1.52,-0.73
H18,1.26,0.32,-1.65
H19,1.69,-0.09,1.81
H20,1.50,1.65,1.65
H21,-1.70,0.71,4.24

Bonds of each atom but hydrogen, with their lengths:
C1: C2 1.20, H12 1.07
C2: C1 1.20, C3 1.46
C3: C2 1.46, C4 1.53, H13 1.10, H14 1.09
C4: C3 1.53, C5 1.54, H15 1.09, H16 1.09
C5: C4 1.54, N6 1.45, C7 1.48, C9 1.54
N6: C5 1.45, H17 1.02, H18 1.02
C7: C5 1.48, N8 1.16
N8: C7 1.16
C9: C5 1.54, C10 1.46, H19 1.09, H20 1.09
C10: C9 1.46, C11 1.20
C11: C10 1.20, H21 1.06

Triple bonds: C1#C2, C7#N8, C10#C11

SMILES: C#CCC[C@@](N)(C#N)CC#C


atom,x (Å),y (Å),z (Å)
C1,-2.79,1.25,1.68
C2,-1.85,0.90,0.54
C3,-0.48,0.45,1.04
C4,0.49,0.09,-0.08
C5,1.91,-0.04,0.43
N6,2.86,-0.39,-0.63
S7,-0.05,-1.52,-0.81
C8,0.34,-1.14,-2.52
O9,0.91,-2.55,-0.35
H10,-2.38,2.05,2.30
H11,-2.96,0.38,2.33
H12,-3.76,1.58,1.31
H13,-1.72,1.77,-0.11
H14,-2.29,0.11,-0.07
H15,-0.59,-0.40,1.71
H16,-0.03,1.26,1.63
H17,0.45,0.83,-0.88
H18,1.92,-0.76,1.26
H19,2.19,0.93,0.84
H20,2.82,-1.40,-0.75
H21,3.80,-0.17,-0.34
H22,1.38,-0.81,-2.59
H23,-0.34,-0.36,-2.87
H24,0.18,-2.06,-3.09

Bonds of each atom but hydrogen, with their lengths:
C1: C2 1.52, H10 1.09, H11 1.10, H12 1.09
C2: C1 1.52, C3 1.53, H13 1.09, H14 1.09
C3: C2 1.53, C4 1.52, H15 1.09, H16 1.10
C4: C3 1.52, C5 1.51, S7 1.85, H17 1.09
C5: C4 1.51, N6 1.47, H18 1.10, H19 1.09
N6: C5 1.47, H20 1.02, H21 1.01
S7: C4 1.85, C8 1.79, O9 1.48
C8: S7 1.79, H22 1.09, H23 1.09, H24 1.09
O9: S7 1.48

Double bond: S7=O9

SMILES: CCC[C@@H](CN)[S@@](C)=O


atom,x (Å),y (Å),z (Å)
C1,-1.46,-1.18,-0.25
C2,-0.36,-0.62,-0.77
C3,0.95,-0.46,-0.16
C4,1.22,-0.39,1.15
O5,0.22,-0.51,2.09
C6,0.58,-0.19,3.36
F7,0.98,1.08,3.45
F8,-0.48,-0.36,4.13
F9,1.57,-0.95,3.81
S10,-0.48,-0.03,-2.44
C11,-0.48,1.72,-2.24
O12,0.74,-0.39,-3.11
O13,-1.74,-0.42,-2.98
H14,-2.36,-1.24,-0.84
H15,-1.46,-1.59,0.75
H16,1.80,-0.38,-0.83
H17,2.22,-0.26,1.53
H18,0.41,2.03,-1.70
H19,-0.48,2.14,-3.24
H20,-1.39,2.01,-1.71

Bonds of each atom but hydrogen, with their lengths:
C1: C2 1.34, H14 1.08, H15 1.08
C2: C1 1.34, C3 1.45, S10 1.78
C3: C2 1.45, C4 1.34, H16 1.09
C4: C3 1.34, O5 1.38, H17 1.08
O5: C4 1.38, C6 1.36
C6: O5 1.36, F7 1.33, F8 1.32, F9 1.33
F7: C6 1.33
F8: C6 1.32
F9: C6 1.33
S10: C2 1.78, C11 1.76, O12 1.44, O13 1.43
C11: S10 1.76, H18 1.09, H19 1.08, H20 1.09
O12: S10 1.44
O13: S10 1.43

Double bonds: C1=C2, C3=C4, S10=O12, S10=O13

SMILES: C=C(/C=C\OC(F)(F)F)S(C)(=O)=O


atom,x (Å),y (Å),z (Å)
C1,-1.43,-1.43,-2.84
O2,-0.87,-0.38,-2.04
C3,-1.43,-0.25,-0.83
O4,-2.35,-0.93,-0.44
C5,-0.77,0.84,-0.03
C6,-1.63,1.20,1.18
O7,-2.93,1.61,0.80
C8,0.61,0.41,0.41
C9,1.72,1.21,0.16
C10,2.99,0.82,0.59
C11,3.15,-0.38,1.27
C12,2.05,-1.19,1.51
C13,0.79,-0.80,1.09
H14,-0.88,-1.39,-3.78
H15,-1.29,-2.39,-2.36
H16,-2.49,-1.26,-3.01
H17,-0.68,1.72,-0.68
H18,-1.68,0.35,1.86
H19,-1.18,2.04,1.70
H20,-3.39,0.83,0.49
H21,1.60,2.15,-0.37
H22,3.84,1.46,0.39
H23,4.14,-0.69,1.60
H24,2.17,-2.13,2.04
H25,-0.07,-1.43,1.28

Bonds of each atom but hydrogen, with their lengths:
C1: O2 1.43, H14 1.09, H15 1.08, H16 1.09
O2: C1 1.43, C3 1.34
C3: O2 1.34, O4 1.21, C5 1.50
O4: C3 1.21
C5: C3 1.50, C6 1.53, C8 1.51, H17 1.10
C6: C5 1.53, O7 1.42, H18 1.09, H19 1.09
O7: C6 1.42, H20 0.96
C8: C5 1.51, C9 1.39, C13 1.40
C9: C8 1.39, C10 1.40, H21 1.09
C10: C9 1.40, C11 1.39, H22 1.08
C11: C10 1.39, C12 1.39, H23 1.09
C12: C11 1.39, C13 1.38, H24 1.09
C13: C8 1.40, C12 1.38, H25 1.08

Double bond: C3=O4
Aromatic bonds: C8:C9, C8:C13, C9:C10, C10:C11, C11:C12, C12:C13

SMILES: COC(=O)[C@@H](CO)c1ccccc1


atom,x (Å),y (Å),z (Å)
C1,-1.42,-0.08,-2.65
C2,-2.21,0.67,-1.87
O3,-2.02,1.01,-0.57
C4,-0.84,0.51,0.04
C5,0.36,1.30,-0.39
C6,1.56,0.81,-0.71
C7,1.95,-0.60,-0.69
C8,1.59,-1.60,0.17
C9,2.20,-2.85,-0.15
C10,3.01,-2.77,-1.25
S11,3.05,-1.18,-1.89
C12,-1.01,0.61,1.55
O13,-0.61,-0.24,2.31
O14,-1.58,1.75,1.92
C15,-1.73,1.90,3.34
H16,-1.75,-0.26,-3.66
H17,-0.48,-0.50,-2.33
H18,-3.14,1.08,-2.22
H19,-0.72,-0.55,-0.19
H20,0.19,2.37,-0.44
H21,2.31,1.51,-1.06
H22,0.96,-1.45,1.03
H23,2.05,-3.76,0.41
H24,3.58,-3.55,-1.71
H25,-2.32,1.08,3.74
H26,-2.24,2.85,3.47
H27,-0.75,1.91,3.81

Bonds of each atom but hydrogen, with their lengths:
C1: C2 1.34, H16 1.08, H17 1.08
C2: C1 1.34, O3 1.36, H18 1.07
O3: C2 1.36, C4 1.42
C4: O3 1.42, C5 1.50, C12 1.52, H19 1.09
C5: C4 1.50, C6 1.34, H20 1.08
C6: C5 1.34, C7 1.46, H21 1.08
C7: C6 1.46, C8 1.37, S11 1.73
C8: C7 1.37, C9 1.43, H22 1.08
C9: C8 1.43, C10 1.37, H23 1.08
C10: C9 1.37, S11 1.71, H24 1.07
S11: C7 1.73, C10 1.71
C12: C4 1.52, O13 1.21, O14 1.33
O13: C12 1.21
O14: C12 1.33, C15 1.44
C15: O14 1.44, H25 1.09, H26 1.09, H27 1.09

Double bonds: C1=C2, C5=C6, C12=O13
Aromatic bonds: C7:C8, C7:S11, C8:C9, C9:C10, C10:S11

SMILES: C=CO[C@@H](/C=C\c1cccs1)C(=O)OC